Reaction enthalpies from bond strengths, computed (isolated molecules, 298.15 K, bond dissociation enthalpies in kJ/mol, from a machine-learned potential, ±1.9 kJ/mol):

OCC(O)CCCl + hydrogen chloride (Cl) -> OC(Cl)CCCl + methanol (CO); broken C-C in OCC(O)CCCl 355.8, Cl-H in hydrogen chloride (Cl) 431.1; formed C-Cl in OC(Cl)CCCl 351.0, C-H in methanol (CO) 401.6; ΔH 786.9 - 752.6 = 34.3 kJ/mol